Electron affinities of radicals (computed, gas phase, 298.15 K, machine-learned potential, ±2 kJ/mol)

| radical | anion | electron affinity (kJ/mol) |
| --- | --- | --- |
| [C]#CCc1cc(=O)c2ccccc2o1 | [C-]#CCc1cc(=O)c2ccccc2o1 | 328.5 |